**Calculated bonds broken and formed (isolated molecules, 298.15 K, bond dissociation enthalpies in kcal/mol, from a machine-learned potential, ±0.5 kcal/mol)**

OC1COC(Cl)C1 + chloromethane (CCl) -> methanol (CO) + ClC1COC(Cl)C1
Broken: O-C in OC1COC(Cl)C1 94.7, C-Cl in chloromethane (CCl) 83.6
Formed: O-C in methanol (CO) 91.8, C-Cl in ClC1COC(Cl)C1 81.7
ΔH = 178.3 - 173.5 = 4.8 kcal/mol